Computed reaction thermochemistry (gas phase, 298.15 K, from a machine-learned potential, ±2 kJ/mol)

reaction	heat of reaction (kJ/mol)	ΔG (kJ/mol)
CO[SiH2]C(=O)O + chlorine, ClCl = O=C(O)[SiH2]OCCl + hydrogen chloride, Cl	-130.7	-125.3
CO[SiH2]C(=O)O + methanol, CO = CO[SiH2]C(=O)OC + water, O	-21.5	-16.4
CO[SiH2]C(=O)O + methylamine, CN = CNC(=O)[SiH2]OC + water, O	-32.8	-32.4
CO[SiH2]C(C)=O + methanol, CO = CO[SiH2]C(C)(O)OC	-41.4	17.4
CO[SiH2]C(C)=O + hydrogen cyanide, C#N = CO[SiH2]C(C)(O)C#N	-64.2	-14.5
CO[SiH2]C(C)=O + chlorine, ClCl = CO[SiH2]C(=O)CCl + hydrogen chloride, Cl	-109.7	-104.7
CO[SiH2]C(C)=O + water, O = CO[SiH2]C(C)(O)O	-27.8	23.9
CO[SiH2]C(C)C + methane, C = ethane, CC + CC[SiH2]OC	8.9	4.9
CO[SiH2]C(C)C + chlorine, ClCl = CC(C)[SiH2]OCCl + hydrogen chloride, Cl	-134.1	-128.8
CO[SiH2]C(C)C + chlorine, ClCl = CO[SiH2]C(C)CCl + hydrogen chloride, Cl	-123.3	-121.3